## Calculated heats of reaction (gas phase, 298.15 K, machine-learned potential, ±0.6 kcal/mol)

| reaction | type | ΔH (kcal/mol) | Gibbs energy of reaction (kcal/mol) |
| --- | --- | --- | --- |
| C=CC=CCOCC=C + bromine, BrBr → C=CCOCC(Br)C(Br)C=C | addition of bromine to the C=C bond | -24.9 | -13.3 |
| C=CC=CCOCC=C + hydrogen bromide, Br → C=CCOCCC(Br)C=C | addition of hydrogen bromide to the C=C bond | -13.6 | -2.8 |
| CSc1ccccc1O + chlorine, ClCl → Oc1ccccc1SCCl + hydrogen chloride, Cl | chlorination of a saturated carbon | -26.8 | -25.9 |
| CSc1ccccc1O + nitric acid, O[N+](=O)[O-] → CSc1ccc([N+](=O)[O-])cc1O + water, O | nitration of the aromatic ring with nitric acid | -29.6 | -28.3 |
| COC=NO + hydrogen, [H][H] → COCNO | hydrogenation of the C=N bond | -11.6 | -3.3 |
| COC=NO + chlorine, ClCl → ON=COCCl + hydrogen chloride, Cl | chlorination of a saturated carbon | -28.1 | -27.6 |
| N#CCC(=N)OCC=O + hydrogen cyanide, C#N → N#CCC(=N)OCC(O)C#N | addition of hydrogen cyanide to the carbonyl group | -16.3 | -4.5 |
| N#CCC(=N)OCC=O + hydrogen, [H][H] → N#CCC(N)OCC=O | hydrogenation of the C=N bond | -17.2 | -8.6 |
| OC1C=C(C2CC2)C1 → C1=CC(C2CC2)=C1 + water, O | loss of water | 44.8 | 33.4 |
| OC1C=C(C2CC2)C1 + hydrogen chloride, Cl → OC1CC(Cl)(C2CC2)C1 | addition of hydrogen chloride to the C=C bond | -19.0 | -7.6 |
| OOCC=CS + hydrogen, [H][H] → OCC=CS + water, O | reduction of the hydroperoxide with hydrogen | -75.2 | -78.4 |
| OOCC=CS + hydrogen chloride, Cl → OOCCC(S)Cl | addition of hydrogen chloride to the C=C bond | -13.4 | -3.7 |
| CC1CCN(CO)C1 + chlorine, ClCl → CC1(Cl)CCN(CO)C1 + hydrogen chloride, Cl | chlorination of a saturated carbon | -32.2 | -31.2 |
| CC1CCN(CO)C1 → CC1CCN(C=O)C1 + hydrogen, [H][H] | loss of hydrogen from the alcohol | 0.2 | -8.5 |
| CC(=O)SCC(N)=O + chlorine, ClCl → NC(=O)CSC(=O)CCl + hydrogen chloride, Cl | chlorination of a saturated carbon | -22.5 | -21.6 |
| C#CCSCSC + methane, C → acetylene, C#C + CCSCSC | exchange of groups with methane | 5.9 | 5.8 |
| C#CCSCSC + chlorine, ClCl → C#CC(Cl)SCSC + hydrogen chloride, Cl | chlorination of a saturated carbon | -23.5 | -23.1 |
| O=Cc1nn[nH]n1 + water, O → OC(O)c1nn[nH]n1 | hydration of the carbonyl group | -8.1 | 3.1 |
| C=Cc1cscc1C=C + water, O → C=Cc1cscc1C(C)O | addition of water to the C=C bond | -10.3 | 0.9 |
| C=Cc1cscc1C=C + 1,3-butadiene, C=CC=C → C=Cc1cscc1C1CC=CCC1 | Diels-Alder reaction with 1,3-butadiene | -38.2 | -23.2 |
| COC1NC(=O)C1C=O + hydroxylamine, NO → COC1NC(=O)C1C=NO + water, O | oxime formation | -13.1 | -11.3 |
| COC1NC(=O)C1C=O + water, O → COC1NC(=O)C1C(O)O | hydration of the carbonyl group | -10.0 | 2.2 |